# Geometry, calculated (gas phase, Å, at the energy minimum)

45
C15H23N3O4
C -0.338 1.387 -2.706
C 0.801 0.659 -3.405
C 0.697 0.638 1.853
H 1.723 1.009 -2.942
C 0.825 0.872 -4.916
O -1.543 1.418 -3.379
H -0.987 -2.113 6.250
H 1.499 1.342 1.687
C 0.253 -1.220 4.760
H -2.135 -0.038 0.251
H -1.900 0.944 -5.905
O 1.135 1.880 -0.541
H -0.073 2.422 -2.504
C 2.075 1.931 4.148
N 0.036 -1.048 3.465
H -0.078 -2.269 1.929
H -0.825 -1.861 -0.721
H -3.038 0.228 -3.986
H 1.466 2.750 3.769
C -1.358 -0.495 0.863
C -0.135 -0.064 -5.652
H -1.579 -0.659 -3.501
C 1.038 -0.166 5.285
C -1.954 0.211 -4.042
H 0.598 1.913 -5.157
C -0.143 0.383 0.837
C -1.107 -1.906 0.331
H -0.817 -3.053 4.762
H 0.507 -2.986 5.932
H 0.109 -1.092 -5.372
C 1.300 0.663 4.225
H 2.943 1.829 3.496
N 0.675 0.112 3.140
H -1.728 -0.564 1.883
O -0.069 -2.576 1.011
N -1.557 0.133 -5.409
C -0.293 -2.412 5.466
H 0.725 -0.408 -3.184
H 2.427 2.197 5.141
C 0.226 1.089 -0.422
H 0.022 0.014 -6.727
O -0.584 0.740 -1.431
H 1.372 -0.036 6.299
H -2.045 -2.468 0.401
H 1.834 0.672 -5.283
SMILES: Cc1cc(C)n(/C=C(\CCO)C(=O)O[C@H]2CCCNCO2)n1

27
C10H13NO2S
C 0.784 -0.010 -1.564
H 0.787 1.848 -0.490
H 1.575 -0.577 -1.069
H -0.376 0.932 -4.039
O 2.221 -0.182 -3.818
C -0.174 -0.977 -2.214
H 0.285 -1.844 -2.708
S 1.726 0.856 -2.884
H -2.517 -1.331 2.468
C 0.131 0.982 -0.606
O -1.370 -0.802 -2.239
C -0.129 0.361 0.742
H 1.812 0.834 1.528
H 1.428 -0.227 3.708
H -0.113 2.382 -3.016
H 0.781 2.192 -4.546
H -2.123 -0.274 0.281
C 0.861 0.355 1.724
H 0.019 -1.720 4.984
N -0.809 -1.420 4.500
C 0.650 -0.247 2.956
C -1.564 -0.863 2.261
C -1.343 -0.258 1.031
C 0.347 1.669 -3.698
H -1.516 -2.136 4.507
H -0.806 1.325 -1.043
C -0.568 -0.868 3.240
SMILES: C[S@](=O)[C@H](C=O)Cc1ccc(N)cc1

18
C5H7F3N2O
H -0.972 2.409 2.238
H -0.473 -1.684 1.610
O -2.426 0.381 2.320
N 0.705 -1.594 -0.008
C 0.964 -1.055 -1.327
C -1.407 -0.243 0.246
F 3.094 -0.248 -0.683
C 1.945 0.090 -1.255
H 1.434 -1.828 -1.930
H -0.189 1.962 0.766
N -0.940 1.832 1.417
C -0.333 -1.230 0.631
H -2.338 -0.784 0.079
C -1.656 0.679 1.431
F 1.441 1.126 -0.551
H -1.153 0.325 -0.644
H 0.087 -0.688 -1.863
F 2.215 0.550 -2.479
SMILES: NC(=O)C/C=N\CC(F)(F)F